Relaxed molecules, computed positions (Å). Atoms in the order of the SMILES, hydrogens last

C[S@@](=O)C[C@@H](CC=O)C(=O)O

atom x y z
C1 -2.100 0.699 1.342
S2 -1.401 1.753 0.081
O3 -0.359 2.574 0.781
C4 -0.503 0.507 -0.881
C5 0.757 -0.052 -0.198
C6 0.984 -1.510 -0.568
C7 -0.030 -2.462 -0.012
O8 -0.962 -2.141 0.690
C9 2.000 0.756 -0.589
O10 2.929 0.252 -1.168
O11 1.994 2.041 -0.264
H12 -2.824 0.028 0.885
H13 -1.321 0.132 1.841
H14 -2.594 1.374 2.038
H15 -0.255 0.999 -1.822
H16 -1.228 -0.279 -1.087
H17 0.642 0.031 0.886
H18 1.017 -1.641 -1.653
H19 1.970 -1.837 -0.229
H20 0.122 -3.521 -0.281
H21 1.160 2.294 0.202

C5 [C@@H]: H17, C6, C9 clockwise seen from C4

COCOS(=O)(=O)O

atom x y z
C1 1.302 -1.014 -0.993
O2 -0.101 -0.761 -0.908
C3 -0.406 0.589 -0.937
O4 -0.041 1.242 0.293
S5 -0.884 0.824 1.569
O6 -0.476 1.674 2.610
O7 -2.241 0.685 1.177
O8 -0.297 -0.596 1.890
H9 1.825 -0.590 -0.137
H10 1.702 -0.592 -1.916
H11 1.424 -2.092 -1.004
H12 -1.477 0.681 -1.087
H13 0.169 1.122 -1.691
H14 -0.501 -1.170 1.133

CC(=O)O[C@@H](C[S@@](C)=O)B(O)O

atom x y z
C1 -2.774 1.456 1.690
C2 -1.503 1.717 0.943
O3 -1.148 2.803 0.535
O4 -0.805 0.598 0.767
C5 0.519 0.697 0.167
C6 1.192 -0.621 0.487
S7 0.219 -2.034 -0.155
C8 1.620 -2.972 -0.775
O9 -0.290 -2.769 1.028
B10 0.483 1.024 -1.402
O11 -0.189 2.068 -1.930
O12 1.225 0.212 -2.208
H13 -3.406 0.798 1.096
H14 -2.554 0.944 2.624
H15 -3.283 2.394 1.875
H16 1.049 1.506 0.680
H17 1.238 -0.808 1.560
H18 2.191 -0.634 0.057
H19 2.315 -3.149 0.045
H20 1.227 -3.917 -1.142
H21 2.086 -2.413 -1.583
H22 -0.597 2.602 -1.233
H23 1.184 0.498 -3.125

C5 [C@@H]: H16, C6, B10 clockwise seen from O4

O/C(=C\[C@@H]1CO1)COC(F)(F)F

atom x y z
O1 -1.232 1.483 0.402
C2 -0.269 0.560 0.177
C3 -0.213 -0.666 0.708
C4 -1.227 -1.228 1.623
C5 -2.598 -1.518 1.192
O6 -2.323 -0.365 2.001
C7 0.746 1.130 -0.759
O8 1.741 0.142 -1.028
C9 2.738 0.550 -1.821
F10 3.435 1.561 -1.291
F11 3.558 -0.467 -2.009
F12 2.307 0.969 -3.016
H13 -1.861 1.090 1.031
H14 0.630 -1.291 0.457
H15 -0.845 -1.806 2.457
H16 -3.172 -2.284 1.696
H17 -2.871 -1.297 0.168
H18 1.203 2.011 -0.306
H19 0.254 1.427 -1.685

C2=C3 Z: O1 and C4 on the same side

OCCc1ccc(S)o1

atom x y z
O1 -0.316 1.775 -2.045
C2 0.912 1.119 -1.796
C3 0.712 -0.347 -1.418
C4 -0.032 -0.484 -0.142
C5 -1.311 -0.828 0.166
C6 -1.430 -0.723 1.588
C7 -0.218 -0.312 2.042
S8 0.329 0.120 3.635
O9 0.648 -0.150 0.993
H10 -0.857 1.696 -1.256
H11 1.482 1.186 -2.720
H12 1.476 1.627 -1.009
H13 1.686 -0.833 -1.328
H14 0.151 -0.846 -2.207
H15 -2.066 -1.133 -0.537
H16 -2.290 -0.928 2.199
H17 1.123 -0.941 3.832

C=CCCBC(=O)O

atom x y z
C1 1.757 -2.073 0.410
C2 0.726 -1.788 -0.385
C3 0.668 -0.620 -1.319
C4 -0.433 0.363 -0.908
B5 -0.194 1.129 0.422
C6 -1.358 1.996 1.038
O7 -1.545 3.129 0.652
O8 -2.121 1.423 1.990
H9 2.652 -1.466 0.403
H10 1.734 -2.919 1.080
H11 -0.159 -2.416 -0.348
H12 0.483 -0.976 -2.335
H13 1.634 -0.113 -1.325
H14 -0.531 1.165 -1.656
H15 -1.412 -0.127 -0.910
H16 0.876 1.207 0.937
H17 -2.775 2.087 2.255

CCC(=N)Cc1ccc(C#N)cc1

atom x y z
C1 3.390 0.513 -0.709
C2 2.242 0.564 0.283
C3 1.146 1.544 -0.056
N4 1.133 2.354 -1.040
C5 -0.060 1.513 0.852
C6 -0.941 0.331 0.530
C7 -1.161 -0.686 1.457
C8 -1.964 -1.775 1.144
C9 -2.556 -1.853 -0.116
C10 -3.383 -2.977 -0.449
N11 -4.048 -3.886 -0.719
C12 -2.343 -0.840 -1.055
C13 -1.540 0.240 -0.730
H14 3.042 0.226 -1.701
H15 4.132 -0.218 -0.393
H16 3.891 1.477 -0.789
H17 2.613 0.820 1.280
H18 1.783 -0.422 0.385
H19 1.982 2.260 -1.595
H20 0.258 1.454 1.895
H21 -0.612 2.439 0.707
H22 -0.703 -0.625 2.435
H23 -2.134 -2.560 1.865
H24 -2.806 -0.908 -2.028
H25 -1.362 1.023 -1.454

F[C@@H](Cl)CBr

atom x y z
F1 -0.006 0.231 1.724
C2 -0.201 -0.446 0.565
Cl3 -1.921 -0.880 0.445
C4 0.154 0.415 -0.616
Br5 2.053 0.786 -0.617
H6 0.365 -1.373 0.602
H7 -0.369 1.363 -0.560
H8 -0.076 -0.097 -1.542

C2 [C@@H]: H6, Cl3, C4 clockwise seen from F1